Enthalpies of homolysis (calculated, isolated molecules, 298.15 K, some bonds left out, machine-learned potential, ±2 kJ/mol)

CC(=O)C1CS1

bond,radicals formed,enthalpy of homolysis (kJ/mol)
C-C,methyl radical ([CH3]) + O=[C]C1CS1,359
C-C,acetyl radical (C[C]=O) + [CH]1CS1,358
C-H,[CH2]C(=O)C1CS1 + hydrogen atom ([H]),401
C-H,CC(=O)[C]1CS1 + hydrogen atom ([H]),397
C-H,CC(=O)C1[CH]S1 + hydrogen atom ([H]),422

Cc1cscc1C(C)C

bond,radicals formed,enthalpy of homolysis (kJ/mol)
C-C,methyl radical ([CH3]) + CC(C)c1[c]csc1,438
C-C,Cc1[c]csc1 + isopropyl radical (C[CH]C),429
C-C,C[CH]c1cscc1C + methyl radical ([CH3]),316
C-H,[CH2]c1cscc1C(C)C + hydrogen atom ([H]),372
C-H,Cc1[c]scc1C(C)C + hydrogen atom ([H]),492
C-H,Cc1cs[c]c1C(C)C + hydrogen atom ([H]),490
C-H,C[C](C)c1cscc1C + hydrogen atom ([H]),371
C-H,[CH2]C(C)c1cscc1C + hydrogen atom ([H]),422

C=Cc1cccc(C(=O)OCCO)c1

bond,radicals formed,enthalpy of homolysis (kJ/mol)
C-C,vinyl radical ([CH]=C) + O=C(OCCO)c1c[c]ccc1,486
C-C,C=Cc1c[c]ccc1 + O=[C]OCCO,452
C-O,C=Cc1cccc([C]=O)c1 + [O]CCO,420
C-O,C=Cc1cccc(C([O])=O)c1 + [CH2]CO,379
C-C,[CH2]OC(=O)c1cccc(C=C)c1 + [CH2]O,365
C-O,[CH2]COC(=O)c1cccc(C=C)c1 + hydroxyl radical ([OH]),400
C-H,[CH]=Cc1cccc(C(=O)OCCO)c1 + hydrogen atom ([H]),464
C-H,C=[C]c1cccc(C(=O)OCCO)c1 + hydrogen atom ([H]),434
C-H,C=Cc1[c]ccc(C(=O)OCCO)c1 + hydrogen atom ([H]),470
C-H,C=Cc1c[c]cc(C(=O)OCCO)c1 + hydrogen atom ([H]),473
C-H,C=Cc1cc[c]c(C(=O)OCCO)c1 + hydrogen atom ([H]),477
C-H,C=Cc1cccc(C(=O)O[CH]CO)c1 + hydrogen atom ([H]),415
C-H,C=Cc1cccc(C(=O)OC[CH]O)c1 + hydrogen atom ([H]),382
O-H,C=Cc1cccc(C(=O)OCC[O])c1 + hydrogen atom ([H]),447
C-H,C=Cc1[c]c(C(=O)OCCO)ccc1 + hydrogen atom ([H]),474

O=CCC(=O)B(O)O

bond,radicals formed,enthalpy of homolysis (kJ/mol)
C-C,formyl radical ([CH]=O) + [CH2]C(=O)B(O)O,310
C-C,[CH2]C=O + O=[C]B(O)O,299
C-B,O=[C]CC=O + O[B]O,389
B-O,O=CCC(=O)[B]O + hydroxyl radical ([OH]),624
C-H,O=[C]CC(=O)B(O)O + hydrogen atom ([H]),373
C-H,O=C[CH]C(=O)B(O)O + hydrogen atom ([H]),372
O-H,[O]B(O)C(=O)CC=O + hydrogen atom ([H]),460

NC(C(=O)OCCc1ccccc1)C1CC1

bond,radicals formed,enthalpy of homolysis (kJ/mol)
C-N,amino radical ([NH2]) + O=C([CH]C1CC1)OCCc1ccccc1,322
C-C,N[CH]C1CC1 + O=[C]OCCc1ccccc1,358
C-O,NC([C]=O)C1CC1 + [O]CCc1ccccc1,420
C-C,[CH2]OC(=O)C(N)C1CC1 + benzyl radical ([CH2]c1ccccc1),328
C-C,[CH2]COC(=O)C(N)C1CC1 + phenyl radical ([c]1ccccc1),436
C-C,N[CH]C(=O)OCCc1ccccc1 + [CH]1CC1,334
N-H,[NH]C(C(=O)OCCc1ccccc1)C1CC1 + hydrogen atom ([H]),425
C-H,N[C](C(=O)OCCc1ccccc1)C1CC1 + hydrogen atom ([H]),328
C-H,NC(C(=O)O[CH]Cc1ccccc1)C1CC1 + hydrogen atom ([H]),415
C-H,NC(C(=O)OC[CH]c1ccccc1)C1CC1 + hydrogen atom ([H]),378
C-H,NC(C(=O)OCCc1[c]cccc1)C1CC1 + hydrogen atom ([H]),469
C-H,NC(C(=O)OCCc1c[c]ccc1)C1CC1 + hydrogen atom ([H]),471
C-H,NC(C(=O)OCCc1cc[c]cc1)C1CC1 + hydrogen atom ([H]),472
C-H,NC([C]1CC1)C(=O)OCCc1ccccc1 + hydrogen atom ([H]),447
C-H,NC(C(=O)OCCc1ccccc1)C1[CH]C1 + hydrogen atom ([H]),457

N=C(N)CC1CC1

bond,radicals formed,enthalpy of homolysis (kJ/mol)
C-N,N=[C]CC1CC1 + amino radical ([NH2]),423
C-C,N=[C]N + [CH2]C1CC1,366
C-C,[CH2]C(=N)N + [CH]1CC1,386
N-H,[N]=C(N)CC1CC1 + hydrogen atom ([H]),401
N-H,[NH]C(=N)CC1CC1 + hydrogen atom ([H]),421
C-H,N=C(N)[CH]C1CC1 + hydrogen atom ([H]),379
C-H,N=C(N)C[C]1CC1 + hydrogen atom ([H]),446
C-H,N=C(N)CC1[CH]C1 + hydrogen atom ([H]),456

C=C(C)CC(CO)C1CC1

bond,radicals formed,enthalpy of homolysis (kJ/mol)
C-C,C=[C]CC(CO)C1CC1 + methyl radical ([CH3]),416
C-C,C=[C]C + [CH2]C(CO)C1CC1,412
C-C,[CH2]C(=C)C + OC[CH]C1CC1,310
C-C,C=C(C)C[CH]C1CC1 + [CH2]O,352
C-O,[CH2]C(CC(=C)C)C1CC1 + hydroxyl radical ([OH]),396
C-C,C=C(C)C[CH]CO + [CH]1CC1,412
C-H,[CH]=C(C)CC(CO)C1CC1 + hydrogen atom ([H]),471
C-H,[CH2]C(=C)CC(CO)C1CC1 + hydrogen atom ([H]),371
C-H,C=C(C)[CH]C(CO)C1CC1 + hydrogen atom ([H]),371
C-H,C=C(C)C[C](CO)C1CC1 + hydrogen atom ([H]),405
C-H,C=C(C)CC([CH]O)C1CC1 + hydrogen atom ([H]),398
O-H,C=C(C)CC(C[O])C1CC1 + hydrogen atom ([H]),439
C-H,C=C(C)CC(CO)[C]1CC1 + hydrogen atom ([H]),445
C-H,C=C(C)CC(CO)C1[CH]C1 + hydrogen atom ([H]),456

CCC(N)C(=O)NCCl

bond,radicals formed,enthalpy of homolysis (kJ/mol)
C-C,methyl radical ([CH3]) + [CH2]C(N)C(=O)NCCl,378
C-C,ethyl radical ([CH2]C) + N[CH]C(=O)NCCl,307
C-N,CC[CH]C(=O)NCCl + amino radical ([NH2]),345
C-C,CC[CH]N + O=[C]NCCl,355
C-N,CCC(N)[C]=O + [NH]CCl,409
C-N,CCC(N)C([NH])=O + [CH2]Cl,405
C-Cl,[CH2]NC(=O)C(N)CC + chlorine atom ([Cl]),326
C-H,[CH2]CC(N)C(=O)NCCl + hydrogen atom ([H]),422
C-H,C[CH]C(N)C(=O)NCCl + hydrogen atom ([H]),416
C-H,CC[C](N)C(=O)NCCl + hydrogen atom ([H]),358
N-H,CCC([NH])C(=O)NCCl + hydrogen atom ([H]),419
N-H,CCC(N)C(=O)[N]CCl + hydrogen atom ([H]),470
C-H,CCC(N)C(=O)N[CH]Cl + hydrogen atom ([H]),396